Geometry (computed, gas phase, Å, at the energy minimum)

47
C15H25N3O3Si
C 2.819 -1.069 2.490
C -3.742 2.153 0.032
O 4.995 -0.385 -2.027
H 2.356 -0.767 -2.117
H -4.748 -0.940 0.661
C 2.818 -1.398 -0.152
O -1.365 0.610 -1.608
H -0.344 2.508 1.799
H 5.056 -0.250 -1.072
H 0.739 -1.662 2.500
H -3.194 -1.740 0.875
H -0.664 0.112 1.551
C -3.264 0.952 2.795
C 4.327 -1.620 -2.171
H -2.839 0.124 3.366
H -3.605 -1.003 -0.680
H -4.332 0.991 3.013
C -0.437 -1.344 -0.607
C 0.978 1.785 0.224
C 2.903 -1.583 -1.639
H -3.525 2.081 -1.033
H -4.826 2.139 0.166
H 4.304 -1.839 -3.237
Si -2.964 0.737 0.962
C 1.599 -1.608 0.533
N 0.472 -2.094 -0.137
H -1.600 0.687 -3.611
N 3.915 -1.013 0.486
H 1.433 2.613 -0.314
H -3.379 3.116 0.391
O 0.772 0.710 -0.708
H 2.894 -0.927 3.560
C 1.618 -1.467 1.903
C -1.083 0.724 0.745
N 3.932 -0.834 1.813
C -3.689 -0.890 0.401
H -1.286 -1.833 -1.079
C -0.519 0.176 -0.566
H 1.667 1.436 0.997
H 0.063 1.012 -3.061
H -2.818 1.876 3.166
H -0.919 2.807 0.151
H -0.564 -0.648 -3.066
H 4.882 -2.422 -1.675
C -0.824 0.402 -2.906
C -0.396 2.098 0.792
H 2.385 -2.510 -1.901

Structure: CO[C@@]1(/C=N\c2ccnnc2CCO)OCC[C@H]1[Si](C)(C)C